# Conformers (calculated, isolated molecules, atoms numbered as in the SMILES, hydrogens last, ±0.1 kcal/mol)

## CS(=O)(=O)[C@H](CO)[C@@]1([N+](=O)[O-])CCC[C@H]2CSC[C@](N)(C(F)F)[C@H]21

| conformer | shape | energy above the lowest (kcal/mol) |
| --- | --- | --- |
| 1 | C1-S2-C5-C6 -104°; S2-C5-C6-O7 -68°; C5-C6-O7-H31 72°; S2-C5-C8-N9 -65°; C5-C8-N9-O10 179°; hydrogen bond O7-H···O3 2.00 Å | 0.00 |
| 2 | C1-S2-C5-C6 -129°; S2-C5-C6-O7 77°; C5-C6-O7-H31 -75°; S2-C5-C8-N9 -40°; C5-C8-N9-O10 -47°; hydrogen bond O7-H···O4 2.07 Å; hydrogen bond N20-H···O10 2.28 Å | 0.09 |
| 3 | C1-S2-C5-C6 64°; S2-C5-C6-O7 79°; C5-C6-O7-H31 -59°; S2-C5-C8-N9 12°; C5-C8-N9-O10 -102°; hydrogen bond O7-H···O4 1.96 Å; hydrogen bond N20-H···O7 2.29 Å | 4.14 |
| 4 | C1-S2-C5-C6 -81°; S2-C5-C6-O7 -71°; C5-C6-O7-H31 59°; S2-C5-C8-N9 7°; C5-C8-N9-O10 64°; hydrogen bond O7-H···O3 1.94 Å | 6.15 |
| 5 | C1-S2-C5-C6 -129°; S2-C5-C6-O7 -56°; C5-C6-O7-H31 77°; S2-C5-C8-N9 -41°; C5-C8-N9-O10 -58°; hydrogen bond O7-H···O3 2.05 Å | 6.17 |

## CS(=O)(=O)[C@H](CO)[C@]12CCO[C@@H]1CC2

| conformer | shape | energy above the lowest (kcal/mol) |
| --- | --- | --- |
| 1 | C1-S2-C5-C6 -160°; S2-C5-C6-O7 81°; C5-C6-O7-H21 -64°; S2-C5-C8-C9 54°; hydrogen bond O7-H···O4 2.01 Å | 0.00 |
| 2 | C1-S2-C5-C6 -96°; S2-C5-C6-O7 58°; C5-C6-O7-H21 -85°; S2-C5-C8-C9 -86°; hydrogen bond O7-H···O4 2.20 Å | 1.69 |
| 3 | C1-S2-C5-C6 165°; S2-C5-C6-O7 -66°; C5-C6-O7-H21 55°; S2-C5-C8-C9 -90°; hydrogen bond O7-H···O3 1.93 Å | 3.34 |
| 4 | C1-S2-C5-C6 70°; S2-C5-C6-O7 66°; C5-C6-O7-H21 -52°; S2-C5-C8-C9 -81°; hydrogen bond O7-H···O3 1.89 Å | 4.50 |

## CS(=O)(=O)[C@H](CO)[C@@]12CCO[C@@H]1CC2

| conformer | shape | energy above the lowest (kcal/mol) |
| --- | --- | --- |
| 1 | C1-S2-C5-C6 -165°; S2-C5-C6-O7 81°; C5-C6-O7-H21 -64°; S2-C5-C8-C9 64°; hydrogen bond O7-H···O4 2.07 Å | 0.00 |
| 2 | C1-S2-C5-C6 -140°; S2-C5-C6-O7 73°; C5-C6-O7-H21 -68°; S2-C5-C8-C9 -161°; hydrogen bond O7-H···O3 2.01 Å | 0.16 |
| 3 | C1-S2-C5-C6 79°; S2-C5-C6-O7 75°; C5-C6-O7-H21 -61°; S2-C5-C8-C9 80°; hydrogen bond O7-H···O3 2.02 Å | 0.61 |
| 4 | C1-S2-C5-C6 -79°; S2-C5-C6-O7 74°; C5-C6-O7-H21 -172°; S2-C5-C8-C9 62° | 0.62 |
| 5 | C1-S2-C5-C6 -75°; S2-C5-C6-O7 -66°; C5-C6-O7-H21 56°; S2-C5-C8-C9 59°; hydrogen bond O7-H···O4 1.97 Å | 1.45 |

## CS(=O)(=O)[C@H](CO)Nc1cnc(S)o1

| conformer | shape | energy above the lowest (kcal/mol) |
| --- | --- | --- |
| 1 | C1-S2-C5-C6 170°; S2-C5-C6-O7 -78°; C5-C6-O7-H21 65°; S2-C5-N8-C9 -128°; C5-N8-C9-C10 -122°; hydrogen bond O7-H···O4 2.09 Å; hydrogen bond N8-H···O7 2.22 Å | 0.00 |
| 2 | C1-S2-C5-C6 -157°; S2-C5-C6-O7 74°; C5-C6-O7-H21 -65°; S2-C5-N8-C9 -75°; C5-N8-C9-C10 127°; hydrogen bond O7-H···O3 2.02 Å | 0.72 |
| 3 | C1-S2-C5-C6 -162°; S2-C5-C6-O7 74°; C5-C6-O7-H21 -64°; S2-C5-N8-C9 -93°; C5-N8-C9-C10 -21°; hydrogen bond O7-H···O4 2.04 Å | 1.92 |
| 4 | C1-S2-C5-C6 -166°; S2-C5-C6-O7 76°; C5-C6-O7-H21 -63°; S2-C5-N8-C9 -167°; C5-N8-C9-C10 -118°; hydrogen bond O7-H···O4 2.09 Å | 2.16 |
| 5 | C1-S2-C5-C6 -170°; S2-C5-C6-O7 177°; C5-C6-O7-H21 56°; S2-C5-N8-C9 -92°; C5-N8-C9-C10 -35° | 2.99 |

## CS(=O)(=O)[C@H](COC(N)=O)[C@@H]1C[C@H]1C#Cc1nnon1

| conformer | shape | energy above the lowest (kcal/mol) |
| --- | --- | --- |
| 1 | C1-S2-C5-C6 -59°; S2-C5-C6-O7 -162°; C5-C6-O7-C8 -71°; C6-O7-C8-N9 179°; O7-C8-N9-H27 -15° | 0.00 |
| 2 | C1-S2-C5-C6 -59°; S2-C5-C6-O7 -163°; C5-C6-O7-C8 -71°; C6-O7-C8-N9 178°; O7-C8-N9-H27 -170° | 0.15 |
| 3 | C1-S2-C5-C6 -63°; S2-C5-C6-O7 77°; C5-C6-O7-C8 75°; C6-O7-C8-N9 -179°; O7-C8-N9-H27 -17° | 0.34 |
| 4 | C1-S2-C5-C6 78°; S2-C5-C6-O7 -162°; C5-C6-O7-C8 -71°; C6-O7-C8-N9 -179°; O7-C8-N9-H27 -16° | 0.42 |
| 5 | C1-S2-C5-C6 79°; S2-C5-C6-O7 -74°; C5-C6-O7-C8 -101°; C6-O7-C8-N9 177°; O7-C8-N9-H27 168° | 0.98 |

## CS(=O)(=O)[C@H](COC(N)=O)[C@@H]1C[C@@H]1C#Cc1nnon1

| conformer | shape | energy above the lowest (kcal/mol) |
| --- | --- | --- |
| 1 | C1-S2-C5-C6 -167°; S2-C5-C6-O7 -176°; C5-C6-O7-C8 -83°; C6-O7-C8-N9 -173°; O7-C8-N9-H27 -160° | 0.00 |
| 2 | C1-S2-C5-C6 -65°; S2-C5-C6-O7 166°; C5-C6-O7-C8 100°; C6-O7-C8-N9 178°; O7-C8-N9-H27 17° | 0.46 |
| 3 | C1-S2-C5-C6 77°; S2-C5-C6-O7 179°; C5-C6-O7-C8 -82°; C6-O7-C8-N9 -176°; O7-C8-N9-H27 -15° | 0.55 |
| 4 | C1-S2-C5-C6 -56°; S2-C5-C6-O7 -66°; C5-C6-O7-C8 106°; C6-O7-C8-N9 -175°; O7-C8-N9-H27 166° | 0.61 |
| 5 | C1-S2-C5-C6 79°; S2-C5-C6-O7 -69°; C5-C6-O7-C8 -98°; C6-O7-C8-N9 -180°; O7-C8-N9-H27 167° | 1.38 |